**Calculated acidities (gas phase, 298.15 K, from a machine-learned potential, ±2 kJ/mol)**

C#CC1CCN(C#C)C1

| ion formed | atom | deprotonation enthalpy (kJ/mol) |
| --- | --- | --- |
| [C-]#CC1CCN(C#C)C1 | C | 1562 |
| [C-]#CN1CCC(C#C)C1 | C | 1587 |

C#CC1CCN(C)C1

| ion formed | atom | deprotonation enthalpy (kJ/mol) |
| --- | --- | --- |
| [C-]#CC1CCN(C)C1 | C | 1586 |

C#CC1CCN(C=C)C1

| ion formed | atom | deprotonation enthalpy (kJ/mol) |
| --- | --- | --- |
| [C-]#CC1CCN(C=C)C1 | C | 1566 |